Computed positions (Å) and forces (eV/Å, ±0.009), distorted molecules. Atoms in the order of the SMILES, hydrogens last

C=C(C)C[SiH2]c1ccco1

Energy above the relaxed shape: 11.401 eV

atom x y z Fx Fy Fz
C1 -0.453 -2.302 1.594 -10.400 -36.809 -4.522
C2 0.096 -1.437 1.540 25.219 37.603 -7.197
C3 1.470 -1.279 0.653 -4.595 2.363 6.223
C4 -0.277 -0.014 1.853 -1.160 0.851 3.374
Si5 -1.604 1.088 0.710 5.437 -0.050 1.246
C6 -0.544 1.142 -0.909 0.517 3.240 6.054
C7 -0.703 0.542 -2.010 -0.425 -0.783 -6.020
C8 0.344 1.261 -2.940 -0.848 -0.858 4.540
C9 1.143 2.068 -2.125 -8.306 -6.094 -0.416
O10 0.579 2.013 -0.885 -0.273 0.184 0.685
H11 -0.145 -3.410 1.184 -0.098 2.518 0.601
H12 -1.171 -2.472 2.041 -12.812 -2.286 7.482
H13 1.560 -2.063 0.172 1.846 -8.684 -3.274
H14 1.385 -0.748 -0.164 -1.136 4.399 -3.492
H15 2.218 -0.953 1.242 2.671 0.706 1.780
H16 0.653 0.554 2.160 -1.033 -0.250 -0.795
H17 -0.721 -0.228 2.891 -0.225 1.122 -0.921
H18 -1.528 2.537 1.394 -0.854 -1.666 -0.846
H19 -2.589 0.090 0.513 -1.525 -0.098 -0.186
H20 -1.621 -0.141 -2.206 2.121 1.307 -0.130
H21 0.311 0.914 -3.883 0.833 -0.356 -3.316
H22 1.911 2.581 -2.369 5.048 3.638 -0.870

CC(=O)OCC=C=CC(C)(C)C

Energy above the relaxed shape: 0.366 eV

atom x y z Fx Fy Fz
C1 -1.741 -2.514 -1.048 0.001 0.030 -0.031
C2 -2.095 -1.340 -0.187 0.015 -0.045 0.006
O3 -2.401 -0.247 -0.586 -0.016 0.035 -0.016
O4 -2.026 -1.671 1.117 0.000 0.019 0.024
C5 -2.254 -0.608 2.043 0.006 -0.016 -0.010
C6 -1.011 0.196 2.302 0.001 0.007 0.009
C7 0.073 0.119 1.575 -0.039 -0.002 0.026
C8 1.136 0.032 0.819 0.028 0.006 -0.029
C9 1.417 0.881 -0.404 0.121 0.040 0.006
C10 1.472 -0.040 -1.625 5.381 2.575 0.908
C11 2.779 1.553 -0.215 -0.033 0.033 0.019
C12 0.339 1.940 -0.606 0.025 -0.022 -0.013
H13 -1.902 -2.259 -2.090 -0.001 -0.011 0.022
H14 -0.695 -2.769 -0.885 0.013 -0.002 0.005
H15 -2.341 -3.377 -0.769 -0.004 -0.009 0.001
H16 -2.585 -1.095 2.958 0.000 0.003 -0.008
H17 -3.051 0.035 1.668 -0.003 0.003 0.000
H18 -1.052 0.876 3.147 0.002 -0.010 -0.010
H19 1.897 -0.699 1.078 0.011 -0.007 0.005
H20 2.217 -0.826 -1.489 0.085 0.056 0.013
H21 1.739 0.530 -2.516 0.096 0.034 0.039
H22 0.619 -0.452 -1.777 -5.673 -2.717 -0.980
H23 3.036 2.138 -1.099 -0.004 -0.006 0.004
H24 3.564 0.812 -0.059 0.004 -0.015 0.000
H25 2.764 2.220 0.646 0.010 0.006 0.008
H26 -0.640 1.482 -0.739 -0.019 0.009 0.001
H27 0.569 2.533 -1.492 0.000 0.004 0.000
H28 0.290 2.610 0.252 -0.004 0.001 0.001

C=C(O)CO/C=C/C

Energy above the relaxed shape: 5.413 eV

atom x y z Fx Fy Fz
C1 -2.071 -0.829 2.660 0.027 6.523 9.243
C2 -1.555 -1.044 1.582 2.778 0.690 -11.017
O3 -1.980 -2.047 0.810 -5.027 -0.827 5.891
C4 -0.750 0.024 0.593 -0.316 -3.743 2.590
O5 0.033 -0.918 -0.144 1.859 0.149 -0.640
C6 1.048 -0.384 -0.975 -3.124 2.229 2.473
C7 1.184 0.969 -1.022 -1.805 -1.349 0.748
C8 1.878 1.589 -2.047 13.874 -6.389 5.440
H9 -2.634 -1.473 3.243 -1.064 -1.010 0.802
H10 -1.628 0.239 3.197 -1.623 -3.203 -1.299
H11 -1.503 -2.187 0.113 4.630 -0.954 -6.065
H12 -1.376 0.518 -0.154 -0.026 0.626 0.920
H13 -0.166 0.459 1.405 0.180 1.362 -0.973
H14 1.520 -1.156 -1.520 0.562 -0.262 -0.604
H15 0.629 1.761 -0.496 -0.221 -1.370 0.546
H16 1.622 2.047 -2.757 -5.019 7.047 -9.418
H17 2.704 0.870 -2.654 -2.587 0.289 1.068
H18 3.009 2.055 -1.760 -3.099 0.190 0.294

CSCC(=O)COc1ccccc1

Energy above the relaxed shape: 1.644 eV

atom x y z Fx Fy Fz
C1 -0.725 3.563 2.359 1.108 1.050 0.272
S2 -0.220 3.120 0.691 -0.029 -0.008 0.015
C3 -0.829 1.375 0.651 -0.251 1.355 -3.028
C4 0.136 0.697 1.537 -5.056 -1.401 3.608
O5 -0.260 0.405 2.708 1.627 0.878 -2.548
C6 1.404 0.280 1.049 2.268 -2.764 -2.048
O7 1.538 0.108 -0.375 -0.484 -0.527 -1.032
C8 0.891 -0.971 -1.022 -1.603 0.972 5.529
C9 0.070 -1.855 -0.191 1.534 0.053 -7.443
C10 -0.553 -2.841 -0.931 -0.741 -0.355 0.946
C11 -0.544 -2.889 -2.323 -1.682 -3.512 -0.088
C12 0.162 -2.031 -3.045 1.043 2.157 -0.827
C13 0.818 -0.981 -2.346 -0.151 -1.681 -2.426
H14 -0.293 2.924 3.127 0.149 0.012 -0.113
H15 -0.437 4.625 2.533 0.166 -0.820 -0.213
H16 -1.770 3.562 2.467 -1.437 -0.283 -0.049
H17 -0.744 1.112 -0.492 -0.005 0.260 2.286
H18 -1.906 1.439 0.906 0.884 -0.664 0.365
H19 1.768 -0.644 1.533 -0.383 0.508 0.186
H20 2.106 1.028 1.180 1.431 1.518 0.810
H21 0.033 -1.884 0.781 -0.015 0.201 5.086
H22 -1.101 -3.611 -0.399 -0.069 0.094 -0.020
H23 -1.050 -3.748 -2.864 0.509 1.145 0.958
H24 0.174 -2.120 -4.138 0.165 0.346 0.558
H25 1.348 -0.300 -2.916 1.023 1.469 -0.784

O=C(CF)C[N+](=O)[O-]

Energy above the relaxed shape: 0.398 eV

atom x y z Fx Fy Fz
O1 0.312 2.079 0.440 0.033 0.043 0.017
C2 0.197 0.961 0.007 -0.103 -0.039 -0.008
C3 1.294 0.333 -0.822 -0.011 0.017 -0.037
F4 0.820 -0.799 -1.457 0.013 -0.008 0.018
C5 -1.068 0.152 0.236 -0.343 0.182 -0.322
N6 -0.745 -1.163 0.865 -6.557 0.682 -4.038
O7 0.219 -1.220 1.441 7.804 -0.491 4.658
O8 -1.557 -2.057 0.742 -0.852 -0.446 -0.302
H9 2.120 0.055 -0.172 0.027 -0.007 0.006
H10 1.628 1.048 -1.571 0.004 -0.007 0.010
H11 -1.712 0.681 0.931 -0.007 0.008 -0.009
H12 -1.593 -0.063 -0.690 -0.007 0.065 0.006

CC(=O)OCC(=N)OCOC(F)(F)F

Energy above the relaxed shape: 0.823 eV

atom x y z Fx Fy Fz
C1 0.291 -1.352 -4.113 -0.015 -0.027 -0.043
C2 -0.200 -1.631 -2.727 0.092 0.106 0.085
O3 -0.976 -2.489 -2.404 -0.034 -0.048 -0.009
O4 0.356 -0.772 -1.839 -0.106 -0.169 -0.153
C5 -0.047 -0.975 -0.491 0.076 -0.040 -0.587
C6 0.603 0.088 0.346 2.118 1.279 -7.627
N7 1.352 1.035 -0.011 0.660 0.705 -1.033
O8 0.297 -0.095 1.489 -2.783 -1.199 11.290
C9 0.700 0.840 2.565 -0.007 0.286 -1.595
O10 -0.124 1.994 2.557 0.298 -0.468 -0.084
C11 -1.297 1.897 3.207 -0.302 0.003 0.069
F12 -1.148 1.491 4.473 0.046 -0.002 -0.023
F13 -2.142 1.043 2.628 0.098 -0.002 0.003
F14 -1.856 3.091 3.216 0.068 -0.042 -0.015
H15 1.375 -1.446 -4.141 0.001 0.005 -0.002
H16 -0.163 -2.054 -4.804 0.004 0.016 0.011
H17 0.039 -0.332 -4.392 0.001 0.005 -0.002
H18 0.258 -1.961 -0.144 0.017 -0.009 0.001
H19 -1.129 -0.910 -0.395 -0.004 0.026 -0.014
H20 1.493 0.995 -1.015 0.036 0.077 0.042
H21 0.672 0.360 3.536 -0.271 -0.491 -0.385
H22 1.686 1.202 2.300 0.010 -0.012 0.070

CC(=O)OCc1ccc(C)cc1

Energy above the relaxed shape: 0.403 eV

atom x y z Fx Fy Fz
C1 -3.358 1.814 -1.497 -0.218 0.281 2.007
C2 -2.835 0.814 -0.451 0.115 -0.152 -4.417
O3 -2.834 0.927 0.708 -0.161 0.424 3.246
O4 -2.298 -0.246 -1.128 0.305 -0.375 0.918
C5 -1.648 -1.238 -0.242 -1.676 0.428 0.549
C6 -0.265 -0.872 0.101 0.800 -0.039 -0.537
C7 0.019 -0.175 1.258 3.538 -0.264 -1.072
C8 1.396 0.141 1.533 -1.863 0.079 -0.002
C9 2.405 -0.195 0.645 -0.277 -0.512 0.105
C10 3.809 0.104 0.978 1.595 1.533 -0.033
C11 2.105 -0.911 -0.529 -1.528 0.591 1.249
C12 0.779 -1.239 -0.789 0.261 0.683 1.039
H13 -3.906 2.611 -0.945 0.395 -0.566 -0.565
H14 -2.497 2.233 -1.992 0.154 0.124 -0.292
H15 -4.002 1.314 -2.193 -0.197 -0.168 -0.391
H16 -1.670 -2.152 -0.798 -0.138 -0.416 -0.379
H17 -2.287 -1.342 0.676 0.625 0.090 -0.882
H18 -0.712 0.144 1.911 -1.524 0.470 1.196
H19 1.589 0.699 2.454 0.234 -0.225 -0.388
H20 4.419 0.281 0.066 -0.393 -0.203 0.452
H21 4.314 -0.680 1.539 -0.162 -0.155 0.039
H22 3.911 1.046 1.577 -0.211 -0.821 -0.394
H23 2.885 -1.181 -1.181 0.720 -0.297 -0.738
H24 0.559 -1.755 -1.686 -0.394 -0.509 -0.711

NC[C@H](Cc1cccs1)[C@H]1CO1

Energy above the relaxed shape: 0.593 eV

atom x y z Fx Fy Fz
N1 2.262 0.211 -2.262 -2.638 0.800 0.505
C2 2.133 1.044 -1.049 1.878 -0.164 0.289
C3 0.921 0.717 -0.236 -0.705 0.876 1.389
C4 0.992 -0.723 0.320 -2.313 -0.267 -0.516
C5 -0.253 -1.147 1.117 3.252 3.585 1.563
C6 -1.242 -1.936 0.847 -2.564 -3.438 -2.725
C7 -2.303 -2.010 1.796 1.745 1.280 0.770
C8 -2.039 -1.204 2.871 0.079 -0.188 -0.806
S9 -0.570 -0.360 2.677 0.477 -0.101 -0.517
C10 -0.345 0.962 -1.044 1.308 -0.487 0.013
C11 -1.468 1.653 -0.504 -1.894 -0.614 -2.377
O12 -0.624 2.313 -1.471 0.303 -0.253 0.672
H13 1.618 0.639 -2.949 0.813 -0.602 0.209
H14 3.176 0.254 -2.606 1.366 0.186 -0.687
H15 3.037 0.854 -0.427 -0.516 -0.028 -0.281
H16 2.167 2.121 -1.230 -0.206 0.012 -0.279
H17 0.905 1.453 0.643 0.003 -0.927 -1.037
H18 1.845 -0.845 0.931 1.066 -0.024 0.585
H19 1.057 -1.419 -0.518 0.201 0.038 -0.040
H20 -1.227 -2.549 -0.093 -0.175 0.639 0.974
H21 -3.118 -2.638 1.722 -1.541 -1.087 -0.192
H22 -2.616 -1.040 3.744 -0.436 0.010 0.529
H23 -0.474 0.234 -1.822 -0.334 -0.284 -0.334
H24 -1.462 1.984 0.471 0.248 0.909 1.920
H25 -2.468 1.421 -0.914 0.580 0.129 0.371